Enthalpies of isomers, computed (gas phase, 298.15 K):

**C15H23N5O2S (±4 kJ/mol)**

| isomer | ΔH relative to the lowest isomer listed (kJ/mol) |
| --- | --- |
| O=S(=O)(Nc1ccncn1)[C@H]1CCC[C@H]2NCN[C@]23CCC[C@@H]13 | 0.0 |
| C=C[C@H](COC(N)(N)C1CC1)Sc1ccnnc1CCC(N)=O | 154.6 |
| C[C@H]([C@@H](/C=N/O)C(N)=O)[C@H]1CNCC[C@]1(S)Cc1cccnn1 | 193.5 |
| CO[C@H](C(=O)c1csnn1)[C@@H]1C[C@H]2CCNCN[C@H]3NCC[C@@]231 | 258.0 |

**C8H13FO2 (±0.9 kJ/mol)**

| isomer | ΔH relative to the lowest isomer listed (kJ/mol) |
| --- | --- |
| COC(=O)[C@H]1CCC[C@H](F)C1 | 0.0 |
| COC(=O)[C@H]1CCC[C@@H](F)C1 | 4.1 |